Conformers of COC(=O)[C@@](SC)(C(=O)N(C)c1nnns1)[C@@H](O)[C@@H]1COCN1, computed (gas phase, atoms numbered as in the SMILES, hydrogens last, ±0.4 kJ/mol)

conformer: shape | ΔE (kJ/mol)
1: C1-O2-C3-O4 -7°; O2-C3-C5-S6 47°; C3-C5-S6-C7 -87°; C3-C5-C8-O9 127°; C5-C8-N10-C11 4°; hydrogen bond O18-H···O9 1.96 Å | 0.0
2: C1-O2-C3-O4 -5°; O2-C3-C5-S6 45°; C3-C5-S6-C7 158°; C3-C5-C8-O9 125°; C5-C8-N10-C11 5°; hydrogen bond O18-H···O9 1.92 Å | 7.1
3: C1-O2-C3-O4 1°; O2-C3-C5-S6 -142°; C3-C5-S6-C7 -80°; C3-C5-C8-O9 131°; C5-C8-N10-C11 3°; hydrogen bond O18-H···O9 1.96 Å | 14.2
4: C1-O2-C3-O4 -1°; O2-C3-C5-S6 50°; C3-C5-S6-C7 -87°; C3-C5-C8-O9 130°; C5-C8-N10-C11 2°; hydrogen bond O18-H···O9 1.95 Å | 14.8
5: C1-O2-C3-O4 -3°; O2-C3-C5-S6 20°; C3-C5-S6-C7 -54°; C3-C5-C8-O9 125°; C5-C8-N10-C11 5° | 25.2